Computed conformers of CN(C)c1c[nH]c2cc(N)ccc12 (isolated molecules, atoms numbered as in the SMILES, hydrogens last, from a machine-learned potential, ±0.1 kcal/mol):

conformer	shape	ΔE (kcal/mol)
1	C1-N2-C4-C5 119°; C8-C9-N10-H23 154°	0.00
2	C1-N2-C4-C5 -52°; C8-C9-N10-H23 -154°	3.87